Geometry, computed (gas phase, Å, at the energy minimum):

**OCC[C@H]1CC[C@H]2CCC[C@H](CCO)[C@]2(Br)C1, C14H25BrO2**

Rotational constants (GHz): 0.396, 0.302, 0.224

42
OCC[C@H]1CC[C@H]2CCC[C@H](CCO)[C@]2(Br)C1 C14H25BrO2
O 2.58 -3.05 0.36
C 1.36 -3.76 0.19
C 0.72 -3.28 -1.10
C 0.50 -1.77 -1.17
C -0.18 -1.38 -2.47
C -0.25 0.15 -2.63
C -0.19 0.90 -1.29
C -0.67 2.34 -1.46
C -0.67 3.13 -0.16
C -1.46 2.39 0.91
C -0.89 0.99 1.16
C 0.52 1.06 1.78
C 0.60 1.96 3.01
O -0.35 1.63 4.01
C -0.89 0.16 -0.15
Br -2.81 -0.08 -0.68
C -0.32 -1.27 0.03
H 3.04 -3.41 1.12
H 0.69 -3.58 1.04
H 1.54 -4.83 0.12
H -0.25 -3.79 -1.21
H 1.34 -3.58 -1.94
H 1.49 -1.30 -1.13
H -1.19 -1.80 -2.47
H 0.35 -1.82 -3.32
H 0.57 0.50 -3.24
H -1.17 0.42 -3.14
H 0.86 0.94 -0.98
H -0.05 2.83 -2.22
H -1.69 2.31 -1.86
H 0.36 3.30 0.17
H -1.10 4.12 -0.33
H -2.49 2.30 0.59
H -1.47 2.94 1.85
H -1.54 0.47 1.87
H 0.84 0.06 2.09
H 1.25 1.41 1.06
H 0.41 2.99 2.75
H 1.62 1.91 3.42
H -0.18 0.74 4.31
H -1.14 -1.96 0.22
H 0.32 -1.29 0.91

**OCC[C@H]1CC[C@@H]2CCC[C@H](CCO)[C@]2(Br)C1, C14H25BrO2**

Rotational constants (GHz): 0.517, 0.256, 0.221

42
OCC[C@H]1CC[C@@H]2CCC[C@H](CCO)[C@]2(Br)C1 C14H25BrO2
O 2.09 1.99 4.11
C 1.13 0.94 4.17
C 0.31 0.80 2.90
C 1.13 0.35 1.69
C 1.46 -1.15 1.74
C 0.28 -2.01 1.31
C -0.20 -1.67 -0.11
C 0.85 -2.07 -1.16
C 0.39 -1.75 -2.57
C 0.09 -0.26 -2.68
C -0.98 0.18 -1.67
C -1.31 1.66 -1.86
C -2.26 1.91 -3.01
O -3.50 1.23 -2.85
C -0.57 -0.19 -0.23
Br -2.25 0.06 0.85
C 0.51 0.73 0.33
H 2.78 1.73 3.50
H 1.62 -0.01 4.42
H 0.48 1.20 5.00
H -0.51 0.10 3.09
H -0.16 1.77 2.69
H 2.07 0.91 1.73
H 1.77 -1.42 2.75
H 2.32 -1.35 1.10
H 0.57 -3.07 1.34
H -0.54 -1.89 2.01
H -1.10 -2.25 -0.32
H 1.05 -3.14 -1.04
H 1.79 -1.55 -0.97
H -0.52 -2.32 -2.80
H 1.15 -2.04 -3.29
H 1.01 0.31 -2.53
H -0.27 -0.02 -3.69
H -1.88 -0.40 -1.88
H -0.40 2.23 -2.03
H -1.77 2.06 -0.95
H -2.42 2.98 -3.13
H -1.85 1.54 -3.95
H -3.83 1.42 -1.97
H 1.32 0.72 -0.41
H 0.15 1.75 0.37

**C=C(CC)CO/C=C\P(C)C, C9H17OP**

Rotational constants (GHz): 1.632, 0.485, 0.456

28
C=C(CC)CO/C=C\P(C)C C9H17OP
C 0.38 3.12 -1.78
C 0.24 1.80 -1.62
C 1.40 0.85 -1.64
C 1.26 -0.24 -2.70
C -1.12 1.21 -1.42
O -1.13 0.26 -0.35
C -0.91 0.81 0.88
C -0.37 0.09 1.86
P 0.25 -1.59 1.61
C 0.60 -2.02 3.36
C -1.33 -2.51 1.39
H -0.47 3.79 -1.74
H 1.35 3.57 -1.96
H 2.32 1.42 -1.80
H 1.48 0.37 -0.66
H 1.15 0.19 -3.69
H 0.40 -0.87 -2.50
H 2.14 -0.88 -2.70
H -1.86 1.99 -1.23
H -1.43 0.64 -2.29
H -1.23 1.84 0.99
H -0.27 0.57 2.83
H 0.87 -3.07 3.43
H -0.25 -1.82 4.01
H 1.45 -1.43 3.71
H -1.12 -3.58 1.35
H -1.78 -2.21 0.45
H -2.03 -2.30 2.20

**N[C@H]1CCC[C@H](C(=O)O)C1, C7H13NO2**

Rotational constants (GHz): 2.374, 0.883, 0.770

23
N[C@H]1CCC[C@H](C(=O)O)C1 C7H13NO2
N 0.04 -0.37 -2.29
C 0.94 0.25 -1.32
C 0.40 1.62 -0.93
C -0.92 1.52 -0.17
C -0.77 0.63 1.06
C -0.27 -0.76 0.65
C -0.13 -1.63 1.87
O 0.90 -2.05 2.33
O -1.33 -1.92 2.42
C 1.05 -0.65 -0.10
H 0.41 -1.26 -2.59
H -0.04 0.21 -3.12
H 1.95 0.38 -1.73
H 1.15 2.12 -0.31
H 0.28 2.23 -1.83
H -1.69 1.11 -0.82
H -1.25 2.52 0.13
H -1.72 0.54 1.59
H -0.05 1.08 1.76
H -1.02 -1.21 0.01
H -1.14 -2.46 3.19
H 1.39 -1.65 -0.39
H 1.82 -0.26 0.58

**N[C@H]1CCC[C@@H](C(=O)O)C1, C7H13NO2**

Rotational constants (GHz): 2.222, 0.886, 0.690

23
N[C@H]1CCC[C@@H](C(=O)O)C1 C7H13NO2
N 2.11 -1.79 -0.04
C 0.86 -1.12 -0.39
C -0.29 -1.79 0.34
C -1.61 -1.07 0.06
C -1.52 0.40 0.45
C -0.35 1.08 -0.27
C -0.23 2.52 0.12
O -0.79 3.06 1.04
O 0.64 3.19 -0.68
C 0.96 0.34 0.01
H 2.89 -1.38 -0.55
H 2.07 -2.77 -0.30
H 0.65 -1.16 -1.46
H -0.08 -1.78 1.41
H -0.36 -2.84 0.04
H -2.42 -1.54 0.61
H -1.85 -1.15 -1.00
H -1.36 0.50 1.53
H -2.45 0.92 0.22
H -0.53 1.06 -1.35
H 0.67 4.09 -0.34
H 1.19 0.40 1.08
H 1.78 0.83 -0.53